## Computed conformers of CC(=O)NCC(C)(C)O/N=C(\c1noc(C#N)n1)C(F)(F)F (isolated molecules, atoms numbered as in the SMILES, hydrogens last, ±0.1 kcal/mol)

conformer: shape, relative energy (kcal/mol)
1: C1-C2-N4-C5 -178°; C2-N4-C5-C6 105°; N4-C5-C6-C7 169°; C5-C6-O9-N10 177°; C6-O9-N10-C11 174°, 0.00
2: C1-C2-N4-C5 -177°; C2-N4-C5-C6 108°; N4-C5-C6-C7 172°; C5-C6-O9-N10 -174°; C6-O9-N10-C11 170°, 0.82
3: C1-C2-N4-C5 -178°; C2-N4-C5-C6 99°; N4-C5-C6-C7 -39°; C5-C6-O9-N10 -52°; C6-O9-N10-C11 -177°, 1.04
4: C1-C2-N4-C5 173°; C2-N4-C5-C6 -95°; N4-C5-C6-C7 -54°; C5-C6-O9-N10 67°; C6-O9-N10-C11 -165°, 1.67